Conformers, calculated (isolated molecules, atoms numbered as in the SMILES, hydrogens last, ±0.1 kcal/mol)

CC(=O)COC(=O)NCN(C)C

conformer	shape	ΔE (kcal/mol)
1	C1-C2-C4-O5 170°; C2-C4-O5-C6 -69°; C4-O5-C6-O7 -10°; O5-C6-N8-C9 -169°; C6-N8-C9-N10 101°	0.00
2	C1-C2-C4-O5 172°; C2-C4-O5-C6 -73°; C4-O5-C6-O7 -9°; O5-C6-N8-C9 -179°; C6-N8-C9-N10 -100°	0.45
3	C1-C2-C4-O5 9°; C2-C4-O5-C6 -85°; C4-O5-C6-O7 4°; O5-C6-N8-C9 -172°; C6-N8-C9-N10 106°	0.83
4	C1-C2-C4-O5 10°; C2-C4-O5-C6 -85°; C4-O5-C6-O7 0°; O5-C6-N8-C9 171°; C6-N8-C9-N10 -104°	0.92
5	C1-C2-C4-O5 172°; C2-C4-O5-C6 -73°; C4-O5-C6-O7 -9°; O5-C6-N8-C9 172°; C6-N8-C9-N10 -105°	1.14

O=C(Oc1cccc(CCO)c1)[C@H]1CCSC1

conformer	shape	ΔE (kcal/mol)
1	O1-C2-O3-C4 -1°; C2-O3-C4-C5 121°; C7-C8-C9-C10 -96°; C8-C9-C10-O11 -65°; C9-C10-O11-H25 69°	0.00
2	O1-C2-O3-C4 1°; C2-O3-C4-C5 -117°; C7-C8-C9-C10 93°; C8-C9-C10-O11 -63°; C9-C10-O11-H25 64°	0.76
3	O1-C2-O3-C4 -1°; C2-O3-C4-C5 -121°; C7-C8-C9-C10 -96°; C8-C9-C10-O11 62°; C9-C10-O11-H25 -59°	1.01
4	O1-C2-O3-C4 -1°; C2-O3-C4-C5 -54°; C7-C8-C9-C10 -83°; C8-C9-C10-O11 -62°; C9-C10-O11-H25 61°	1.15